# Bonds broken and formed (calculated, isolated molecules, 298.15 K, bond dissociation enthalpies in kJ/mol, ±1.7 kJ/mol)

acetylene (C#C) + chloromethane (CCl) → methane (C) + chloroacetylene (C#CCl): ΔH 10 kJ/mol
  broken: H-C in acetylene (C#C) 557, C-Cl in chloromethane (CCl) 350
  formed: H-C in methane (C) 438, C-Cl in chloroacetylene (C#CCl) 459

dihydroxyborylacetylene (C#CB(O)O) + chloromethane (CCl) → CB(O)O + chloroacetylene (C#CCl): ΔH 52 kJ/mol
  broken: B-C in dihydroxyborylacetylene (C#CB(O)O) 602, C-Cl in chloromethane (CCl) 350
  formed: B-C in CB(O)O 441, C-Cl in chloroacetylene (C#CCl) 459